Calculated conformers of CN(C)Cc1nnc(C(F)(F)F)o1 (isolated molecules, atoms numbered as in the SMILES, hydrogens last, ±0.4 kJ/mol)

conformer: shape | energy above the lowest (kJ/mol)
1: C1-N2-C4-C5 170°; N2-C4-C5-N6 115°; N7-C8-C9-F10 -2° | 0.0
2: C1-N2-C4-C5 -64°; N2-C4-C5-N6 89°; N7-C8-C9-F10 0° | 0.4
3: C1-N2-C4-C5 -160°; N2-C4-C5-N6 105°; N7-C8-C9-F10 -3° | 5.9